**Bonds broken and formed, calculated (isolated molecules, 298.15 K, bond dissociation enthalpies in kJ/mol, ±2 kJ/mol)**

NCc1cc(N)ncn1 + water, O -> Nc1cc(O)ncn1 + methylamine, CN; broken C-C in NCc1cc(N)ncn1 389.9, O-H in water, O 496.4; formed C-O in Nc1cc(O)ncn1 488.2, C-H in methylamine, CN 387.8; ΔH 886.3 - 876.0 = 10.3 kJ/mol

SC1CCC2CCCC12 + methane, C -> methanethiol, CS + C1CC2CCCC2C1; broken S-C in SC1CCC2CCCC12 310.0, C-H in methane, C 438.0; formed S-C in methanethiol, CS 311.1, C-H in C1CC2CCCC2C1 410.3; ΔH 748.0 - 721.4 = 26.6 kJ/mol